Enthalpies of isomers, computed (isolated molecules, 298.15 K):

**C13H14O2S (±0.3 kcal/mol)**

isomer: relative enthalpy (kcal/mol)
C=C[C@H](S/C=C/C(=O)OC)c1ccccc1: 0.0
C=C[C@H](S/C=C\C(=O)OC)c1ccccc1: 0.1

**C8H16O3Si (±0.5 kcal/mol)**

C[Si](C)(C)C[C@H](CC=O)C(=O)O: 0.0
C[Si](C)(C)C/C(O)=C/CC(=O)O: 0.4
C[Si](C)(C)[C@H]1C(=O)OC[C@@H]1CO: 3.2
CC(=O)[C@H](O)C(=O)C[Si](C)(C)C: 6.1
CC(=O)O/C=C\[C@H](O)[Si](C)(C)C: 20.9